## Torsional energies (computed, isolated molecules, the rest relaxed at each angle, atoms numbered as in the SMILES, hydrogens last, machine-learned potential, ±0.1 kcal/mol)

### CC#C/C(=C/[SiH3])C1CC1

C3-C4-C7-C8 angle (degrees),energy (kcal/mol)
0,1.4
15,0.5
30,0.0
45,0.1
60,0.8
75,1.7
90,2.4
105,2.5
120,2.3
135,2.3
150,2.6
165,3.5
180,4.4
195,3.5
210,2.6
225,2.3
240,2.3
255,2.5
270,2.4
285,1.7
300,0.8
315,0.1
330,0.0
345,0.5

### O=C=CCC(F)(F)F

C3-C4-C5-F6 angle (degrees),energy (kcal/mol)
0,4.1
15,3.3
30,1.7
45,0.4
60,0.0
75,0.3
90,1.6
105,3.2
120,4.1
135,3.3
150,1.7
165,0.4
180,0.0
195,0.4
210,1.7
225,3.3
240,4.1
255,3.2
270,1.6
285,0.3
300,0.0
315,0.4
330,1.7
345,3.3

### C/N=C/C(N)=O

N2-C3-C4-N5 angle (degrees),energy (kcal/mol)
0,0.0
15,0.2
30,1.1
45,2.5
60,4.3
75,6.0
90,7.5
105,8.4
120,8.6
135,8.3
150,7.8
165,7.5
180,7.4
195,7.5
210,7.8
225,8.3
240,8.6
255,8.4
270,7.5
285,6.0
300,4.3
315,2.5
330,1.1
345,0.2